Relaxed molecules, computed positions (bohr). Atoms in the order of the SMILES, hydrogens last

Positions:
C1 3.119 -0.967 4.466
C2 1.262 -3.164 4.521
C3 1.477 -4.853 2.187
C4 0.903 -3.463 -0.226
N5 2.333 -3.138 -2.131
O6 -1.451 -2.518 -0.158
C7 -2.294 -1.117 -2.347
Si8 -1.602 2.384 -2.115
C9 -3.543 3.939 -4.626
C10 -2.628 3.460 1.084
C11 1.804 3.124 -2.619
H12 2.950 0.192 6.159
H13 5.063 -1.646 4.353
H14 2.787 0.246 2.835
H15 1.596 -4.319 6.194
H16 -0.667 -2.454 4.654
H17 3.377 -5.639 2.051
H18 0.151 -6.424 2.347
H19 4.018 -3.995 -1.822
H20 -1.496 -1.959 -4.051
H21 -4.337 -1.400 -2.376
H22 -5.549 3.518 -4.400
H23 -3.320 5.987 -4.560
H24 -2.973 3.310 -6.504
H25 -4.639 3.113 1.379
H26 -1.596 2.457 2.560
H27 -2.289 5.478 1.333
H28 2.990 2.264 -1.174
H29 2.445 2.409 -4.440
H30 2.106 5.165 -2.574

Bonds of each atom but hydrogen, with their lengths:
C1: C2 2.877, H12 2.059, H13 2.062, H14 2.060
C2: C1 2.877, C3 2.889, H15 2.060, H16 2.060
C3: C2 2.889, C4 2.843, H17 2.061, H18 2.062
C4: C3 2.843, N5 2.404, O6 2.538
N5: C4 2.404, H19 1.916
O6: C4 2.538, C7 2.732
C7: O6 2.732, Si8 3.576, H20 2.061, H21 2.063
Si8: C7 3.576, C9 3.534, C10 3.528, C11 3.522
C9: Si8 3.534, H22 2.062, H23 2.061, H24 2.061
C10: Si8 3.528, H25 2.062, H26 2.061, H27 2.061
C11: Si8 3.522, H28 2.058, H29 2.059, H30 2.064

Double bond: C4=N5

SMILES: CCCC(=N)OC[Si](C)(C)C


Positions:
C1 0.389 3.015 9.728
C2 0.332 1.909 7.444
C3 0.565 -0.902 7.155
C4 0.041 3.453 5.187
C5 -0.038 2.560 2.799
C6 -0.330 4.187 0.630
C7 -0.430 3.439 -1.815
C8 -0.262 0.873 -2.716
C9 -0.375 0.275 -5.190
C10 -0.219 -2.241 -6.241
C11 -0.333 -2.878 -8.757
C12 -0.128 -5.515 -9.193
C13 0.141 -6.852 -7.003
S14 0.144 -4.917 -4.406
H15 0.219 5.042 9.920
H16 0.603 1.917 11.438
H17 2.201 -1.390 6.001
H18 -1.099 -1.687 6.225
H19 0.769 -1.805 8.989
H20 -0.120 5.477 5.487
H21 0.121 0.546 2.488
H22 -0.484 6.193 1.023
H23 -0.662 4.880 -3.251
H24 -0.033 -0.631 -1.342
H25 -0.603 1.779 -6.564
H26 -0.560 -1.483 -10.228
H27 -0.180 -6.381 -11.038
H28 0.330 -8.864 -6.773

Bonds of each atom but hydrogen, with their lengths:
C1: C2 2.538, H15 2.043, H16 2.043
C2: C1 2.538, C3 2.835, C4 2.750
C3: C2 2.835, H17 2.061, H18 2.062, H19 2.054
C4: C2 2.750, C5 2.551, H20 2.052
C5: C4 2.551, C6 2.727, H21 2.044
C6: C5 2.727, C7 2.559, H22 2.050
C7: C6 2.559, C8 2.725, H23 2.048
C8: C7 2.725, C9 2.548, H24 2.050
C9: C8 2.548, C10 2.731, H25 2.050
C10: C9 2.731, C11 2.598, S14 3.265
C11: C10 2.598, C12 2.681, H26 2.040
C12: C11 2.681, C13 2.580, H27 2.039
C13: C12 2.580, S14 3.239, H28 2.034
S14: C10 3.265, C13 3.239

Double bonds: C1=C2, C4=C5, C6=C7, C8=C9
Aromatic bonds: C10:C11, C10:S14, C11:C12, C12:C13, C13:S14

SMILES: C=C(C)/C=C/C=C\C=C\c1cccs1


Positions:
C1 3.432 5.510 -4.221
C2 2.092 3.270 -3.332
C3 0.999 1.404 -2.615
C4 -0.353 -0.820 -1.693
C5 -3.205 -0.660 -2.207
O6 -4.276 0.618 -0.061
C7 -2.708 0.489 1.942
O8 -3.234 1.320 3.979
C9 -0.323 -0.912 1.194
S10 -0.601 -4.212 2.238
C11 0.170 -3.579 5.472
O12 1.564 -5.558 1.091
H13 2.876 5.969 -6.148
H14 3.011 7.131 -3.026
H15 5.463 5.195 -4.196
H16 0.465 -2.532 -2.496
H17 -4.053 -2.532 -2.334
H18 -3.656 0.439 -3.877
H19 1.360 -0.106 2.053
H20 -0.003 -5.354 6.490
H21 2.112 -2.903 5.538
H22 -1.140 -2.174 6.208

Bonds of each atom but hydrogen, with their lengths:
C1: C2 2.757, H13 2.057, H14 2.057, H15 2.055
C2: C1 2.757, C3 2.278
C3: C2 2.278, C4 2.761
C4: C3 2.761, C5 2.902, C9 2.889, H16 2.060
C5: C4 2.902, O6 2.718, H17 2.059, H18 2.049
O6: C5 2.718, C7 2.547
C7: O6 2.547, O8 2.262, C9 2.865
O8: C7 2.262
C9: C4 2.889, C7 2.865, S10 3.472, H19 2.054
S10: C9 3.472, C11 3.384, O12 2.795
C11: S10 3.384, H20 2.054, H21 2.057, H22 2.057
O12: S10 2.795

Double bonds: C7=O8, S10=O12
Triple bond: C2#C3

SMILES: CC#C[C@@H]1COC(=O)[C@H]1[S@](C)=O


Positions:
C1 -7.343 -3.753 -5.135
O2 -5.283 -2.131 -4.467
C3 -4.460 -2.415 -2.090
O4 -5.378 -3.872 -0.601
C5 -2.316 -0.638 -1.506
C6 -0.664 -1.617 0.616
N7 0.678 -4.047 -0.051
O8 0.352 -4.722 -2.201
C9 1.351 0.210 1.438
C10 1.470 1.082 3.917
C11 3.328 2.774 4.671
C12 5.134 3.628 2.951
N13 7.066 5.243 3.723
C14 5.042 2.733 0.469
C15 3.177 1.049 -0.269
H16 -6.798 -5.720 -4.906
H17 -8.974 -3.364 -3.950
H18 -7.755 -3.338 -7.098
H19 -1.233 -0.294 -3.219
H20 -3.135 1.162 -0.920
H21 -1.819 -2.150 2.239
H22 0.093 0.433 5.282
H23 3.390 3.426 6.609
H24 6.646 6.305 5.244
H25 7.822 6.291 2.328
H26 6.452 3.351 -0.878
H27 3.155 0.374 -2.200

Bonds of each atom but hydrogen, with their lengths:
C1: O2 2.706, H16 2.054, H17 2.053, H18 2.048
O2: C1 2.706, C3 2.531
C3: O2 2.531, O4 2.277, C5 2.845
O4: C3 2.277
C5: C3 2.845, C6 2.862, H19 2.056, H20 2.063
C6: C5 2.862, N7 2.855, C9 2.841, H21 2.062
N7: C6 2.855, O8 2.277
O8: N7 2.277
C9: C6 2.841, C10 2.631, C15 2.637
C10: C9 2.631, C11 2.624, H22 2.045
C11: C10 2.624, C12 2.636, H23 2.046
C12: C11 2.636, N13 2.634, C14 2.640
N13: C12 2.634, H24 1.902, H25 1.902
C14: C12 2.640, C15 2.619, H26 2.046
C15: C9 2.637, C14 2.619, H27 2.046

Double bonds: C3=O4, N7=O8
Aromatic bonds: C9:C10, C9:C15, C10:C11, C11:C12, C12:C14, C14:C15

SMILES: COC(=O)C[C@@H](N=O)c1ccc(N)cc1


Positions:
C1 -2.641 -5.987 0.744
C2 -3.084 -4.022 -0.344
Si3 -3.748 -1.036 -1.933
C4 -2.532 1.648 0.041
C5 0.282 1.552 0.325
C6 1.879 2.749 -1.393
C7 4.478 2.551 -1.092
N8 5.587 1.256 0.769
C9 4.046 0.103 2.404
C10 1.426 0.188 2.265
H11 -2.249 -7.719 1.687
H12 -6.502 -0.796 -2.275
H13 -2.486 -1.026 -4.415
H14 -3.110 3.409 -0.865
H15 -3.456 1.563 1.881
H16 1.112 3.834 -2.947
H17 5.736 3.482 -2.409
H18 4.959 -0.944 3.906
H19 0.297 -0.801 3.651

Bonds of each atom but hydrogen, with their lengths:
C1: C2 2.289, H11 2.011
C2: C1 2.289, Si3 3.447
Si3: C2 3.447, C4 3.547, H12 2.786, H13 2.784
C4: Si3 3.547, C5 2.830, H14 2.063, H15 2.061
C5: C4 2.830, C6 2.633, C10 2.633
C6: C5 2.633, C7 2.624, H16 2.045
C7: C6 2.624, N8 2.524, H17 2.045
N8: C7 2.524, C9 2.525
C9: N8 2.525, C10 2.625, H18 2.046
C10: C5 2.633, C9 2.625, H19 2.043

Triple bond: C1#C2
Aromatic bonds: C5:C6, C5:C10, C6:C7, C7:N8, N8:C9, C9:C10

SMILES: C#C[SiH2]Cc1ccncc1


Positions:
C1 -0.185 4.554 2.907
C2 -0.749 1.713 2.872
C3 -3.364 1.259 4.031
C4 1.240 0.322 4.420
C5 -0.819 0.853 0.167
C6 0.627 -0.922 -0.912
C7 0.384 -1.600 -3.558
C8 1.804 -3.362 -4.680
C9 1.546 -4.031 -7.396
F10 3.720 -3.654 -8.648
F11 -0.238 -2.692 -8.579
F12 0.964 -6.482 -7.695
H13 -1.587 5.599 1.815
H14 -0.221 5.260 4.843
H15 1.672 4.941 2.108
H16 -3.415 1.960 5.969
H17 -3.816 -0.750 4.053
H18 -4.826 2.237 2.959
H19 1.217 1.008 6.362
H20 0.875 -1.707 4.460
H21 3.130 0.628 3.662
H22 -2.215 1.804 -1.007
H23 2.041 -1.920 0.182
H24 -1.026 -0.604 -4.657
H25 3.239 -4.410 -3.673

Bonds of each atom but hydrogen, with their lengths:
C1: C2 2.897, H13 2.062, H14 2.061, H15 2.058
C2: C1 2.897, C3 2.896, C4 2.879, C5 2.839
C3: C2 2.896, H16 2.062, H17 2.059, H18 2.060
C4: C2 2.879, H19 2.060, H20 2.062, H21 2.059
C5: C2 2.839, C6 2.531, H22 2.057
C6: C5 2.531, C7 2.742, H23 2.047
C7: C6 2.742, C8 2.526, H24 2.046
C8: C7 2.526, C9 2.809, H25 2.042
C9: C8 2.809, F10 2.537, F11 2.525, F12 2.537
F10: C9 2.537
F11: C9 2.525
F12: C9 2.537

Double bonds: C5=C6, C7=C8

SMILES: CC(C)(C)/C=C/C=C/C(F)(F)F